Heats of reaction, computed (gas phase, 298.15 K, from a machine-learned potential, ±4 kJ/mol)

reaction: type | ΔH (kJ/mol)
- CNc1ccc(N)c(C#Cn2ncnn2)n1 + [H][H] (hydrogen) = CNc1ccc(N)c(C=Cn2ncnn2)n1: hydrogenation of the C#C bond to C=C | -234.1
- CNc1ccc(N)c(C#Cn2ncnn2)n1 + ClCl (chlorine) = Nc1ccc(NCCl)nc1C#Cn1ncnn1 + Cl (hydrogen chloride): chlorination of a saturated carbon | -134.3
- CNc1ccc(N)c(C#Cn2ncnn2)n1 + ClCl (chlorine) = CNc1nc(C#Cn2ncnn2)c(N)cc1Cl + Cl (hydrogen chloride): chlorination of the aromatic ring | -125.0
- CNc1ccc(N)c(C#Cn2ncnn2)n1 + O[N+](=O)[O-] (nitric acid) = CNc1ccc(N)c(C#Cn2nnc([N+](=O)[O-])n2)n1 + O (water): nitration of the aromatic ring with nitric acid | -73.0
- CNc1ccc(N)c(C#Cn2ncnn2)n1 + C (methane) = C#Cn1ncnn1 + CNc1ccc(N)c(C)n1: exchange of groups with methane | 34.7
- CNc1ccc(N)c(C#Cn2ncnn2)n1 + ClCl (chlorine) = CNc1cc(Cl)c(N)c(C#Cn2ncnn2)n1 + Cl (hydrogen chloride): chlorination of the aromatic ring | -124.6
- CNc1ccc(N)c(C#Cn2ncnn2)n1 + O[N+](=O)[O-] (nitric acid) = CNc1nc(C#Cn2ncnn2)c(N)cc1[N+](=O)[O-] + O (water): nitration of the aromatic ring with nitric acid | -129.2
- CNc1ccc(O)cc1 + ClCl (chlorine) = CNc1ccc(O)c(Cl)c1 + Cl (hydrogen chloride): chlorination of the aromatic ring | -130.7
- CNc1ccc(O)cc1 + ClCl (chlorine) = CNc1ccc(O)cc1Cl + Cl (hydrogen chloride): chlorination of the aromatic ring | -127.8
- CNc1ccc(O)cc1 + O[N+](=O)[O-] (nitric acid) = CNc1ccc(O)c([N+](=O)[O-])c1 + O (water): nitration of the aromatic ring with nitric acid | -147.0
- CNc1ccc(O)cc1 + O[N+](=O)[O-] (nitric acid) = CNc1ccc(O)cc1[N+](=O)[O-] + O (water): nitration of the aromatic ring with nitric acid | -138.0
- CNc1ccc(O)cc1 + ClCl (chlorine) = Oc1ccc(NCCl)cc1 + Cl (hydrogen chloride): chlorination of a saturated carbon | -137.7
- CNc1ccc(Sc2ccccc2)nc1 + OO (hydrogen peroxide) = CNc1ccc(S(=O)c2ccccc2)nc1 + O (water): oxidation of the sulfur atom with hydrogen peroxide | -213.4
- CNc1ccc(Sc2ccccc2)nc1 + O[N+](=O)[O-] (nitric acid) = CNc1cnc(Sc2ccccc2)cc1[N+](=O)[O-] + O (water): nitration of the aromatic ring with nitric acid | -126.3
- CNc1ccc(Sc2ccccc2)nc1 + ClCl (chlorine) = ClCNc1ccc(Sc2ccccc2)nc1 + Cl (hydrogen chloride): chlorination of a saturated carbon | -134.9
- CNc1ccc(Sc2ccccc2)nc1 + O[N+](=O)[O-] (nitric acid) = CNc1ccc(Sc2ccccc2)nc1[N+](=O)[O-] + O (water): nitration of the aromatic ring with nitric acid | -134.8
- CNc1ccc(Sc2ccccc2)nc1 + ClCl (chlorine) = CNc1ccc(Sc2ccccc2)nc1Cl + Cl (hydrogen chloride): chlorination of the aromatic ring | -137.4
- CNc1ccc(Sc2ccccc2)nc1 + ClCl (chlorine) = CNc1ccc(Sc2cccc(Cl)c2)nc1 + Cl (hydrogen chloride): chlorination of the aromatic ring | -124.5
- CNc1ccc([Si](C)(C)C)cc1C#CCl + O[N+](=O)[O-] (nitric acid) = CNc1c(C#CCl)cc([Si](C)(C)C)cc1[N+](=O)[O-] + O (water): nitration of the aromatic ring with nitric acid | -111.3
- CNc1ccc([Si](C)(C)C)cc1C#CCl + [H][H] (hydrogen) = CNc1ccc([Si](C)(C)C)cc1C=CCl: hydrogenation of the C#C bond to C=C | -190.5
- CNc1ccc([Si](C)(C)C)cc1C#CCl + ClCl (chlorine) = CNc1ccc([Si](C)(C)CCl)cc1C#CCl + Cl (hydrogen chloride): chlorination of a saturated carbon | -109.3
- CNc1ccc([Si](C)(C)C)cc1C#CCl + ClCl (chlorine) = CNc1c(Cl)cc([Si](C)(C)C)cc1C#CCl + Cl (hydrogen chloride): chlorination of the aromatic ring | -108.5
- CNc1ccc([Si](C)(C)C)cc1C#CCl + ClCl (chlorine) = C[Si](C)(C)c1ccc(NCCl)c(C#CCl)c1 + Cl (hydrogen chloride): chlorination of a saturated carbon | -132.8
- CNc1ccc([Si](C)(C)C)cc1C#CCl + ClCl (chlorine) = CNc1ccc([Si](C)(C)C)c(Cl)c1C#CCl + Cl (hydrogen chloride): chlorination of the aromatic ring | -124.5
- CNc1ccc([Si](C)(C)C)cc1C#CCl + O[N+](=O)[O-] (nitric acid) = CNc1cc([N+](=O)[O-])c([Si](C)(C)C)cc1C#CCl + O (water): nitration of the aromatic ring with nitric acid | -130.1
- CNc1ccc([Si](C)(C)C)cc1C#CCl + C (methane) = C#CCl (chloroacetylene) + CNc1ccc([Si](C)(C)C)cc1C: exchange of groups with methane | 43.2
- CNc1ccc2ccccc2c1 + O[N+](=O)[O-] (nitric acid) = CNc1ccc2cc([N+](=O)[O-])ccc2c1 + O (water): nitration of the aromatic ring with nitric acid | -134.9
- CNc1ccc2ccccc2c1 + O[N+](=O)[O-] (nitric acid) = CNc1ccc2ccccc2c1[N+](=O)[O-] + O (water): nitration of the aromatic ring with nitric acid | -118.2
- CNc1ccc2ccccc2c1 + ClCl (chlorine) = CNc1ccc2cc(Cl)ccc2c1 + Cl (hydrogen chloride): chlorination of the aromatic ring | -124.2
- CNc1ccc2ccccc2c1 + ClCl (chlorine) = CNc1ccc2cccc(Cl)c2c1 + Cl (hydrogen chloride): chlorination of the aromatic ring | -125.7
- CNc1ccc2ccccc2c1 + ClCl (chlorine) = ClCNc1ccc2ccccc2c1 + Cl (hydrogen chloride): chlorination of a saturated carbon | -134.3
- CNc1cccc(C(=O)NC2(OC)COCOC2)c1NN + C (methane) = CNc1cccc(C)c1NN + COC1(NC=O)COCOC1: exchange of groups with methane | 39.0
- CNc1cccc(C(=O)NC2(OC)COCOC2)c1NN + O (water) = CNc1cccc(C(=O)O)c1NN + COC1(N)COCOC1: hydrolysis of the C(=O)-N bond | 1.1
- CNc1cccc(C(=O)NC2(OC)COCOC2)c1NN + ClCl (chlorine) = CNc1c(Cl)ccc(C(=O)NC2(OC)COCOC2)c1NN + Cl (hydrogen chloride): chlorination of the aromatic ring | -106.4
- CNc1cccc(C(=O)NC2(OC)COCOC2)c1NN + O[N+](=O)[O-] (nitric acid) = CNc1c([N+](=O)[O-])ccc(C(=O)NC2(OC)COCOC2)c1NN + O (water): nitration of the aromatic ring with nitric acid | -85.7
- CNc1cccc(C(=O)NC2(OC)COCOC2)c1NN + ClCl (chlorine) = CNc1ccc(Cl)c(C(=O)NC2(OC)COCOC2)c1NN + Cl (hydrogen chloride): chlorination of the aromatic ring | -116.4
- CNc1cccc(C(=O)NC2(OC)COCOC2)c1NN + O[N+](=O)[O-] (nitric acid) = CNc1ccc([N+](=O)[O-])c(C(=O)NC2(OC)COCOC2)c1NN + O (water): nitration of the aromatic ring with nitric acid | -132.3
- CNc1cccc(C(=O)NC2(OC)COCOC2)c1NN + ClCl (chlorine) = CNc1cccc(C(=O)NC2(OCCl)COCOC2)c1NN + Cl (hydrogen chloride): chlorination of a saturated carbon | -140.3
- CNc1cccc(C)n1 + ClCl (chlorine) = CNc1cccc(CCl)n1 + Cl (hydrogen chloride): chlorination of a saturated carbon | -111.7
- CNc1cccc(C)n1 + ClCl (chlorine) = CNc1ccc(Cl)c(C)n1 + Cl (hydrogen chloride): chlorination of the aromatic ring | -121.4
- CNc1cccc(F)c1C(=O)C(C(N)=O)C(N)=O + CO (methanol) = CNc1cccc(F)c1C(O)(OC)C(C(N)=O)C(N)=O: addition of methanol to the carbonyl group | -29.6
- CNc1cccc(F)c1C(=O)C(C(N)=O)C(N)=O + O[N+](=O)[O-] (nitric acid) = CNc1cc([N+](=O)[O-])cc(F)c1C(=O)C(C(N)=O)C(N)=O + O (water): nitration of the aromatic ring with nitric acid | -120.0
- CNc1cccc(F)c1C(=O)C(C(N)=O)C(N)=O + ClCl (chlorine) = NC(=O)C(C(N)=O)C(=O)c1c(F)cccc1NCCl + Cl (hydrogen chloride): chlorination of a saturated carbon | -127.0
- CNc1cccc(F)c1C(=O)C(C(N)=O)C(N)=O + C#N (hydrogen cyanide) = CNc1cccc(F)c1C(O)(C#N)C(C(N)=O)C(N)=O: addition of hydrogen cyanide to the carbonyl group | -29.9
- CNc1cccc(F)c1C(=O)C(C(N)=O)C(N)=O + ClCl (chlorine) = CNc1cc(Cl)cc(F)c1C(=O)C(C(N)=O)C(N)=O + Cl (hydrogen chloride): chlorination of the aromatic ring | -120.6
- CNc1cccc(F)c1C(=O)C(C(N)=O)C(N)=O + [H][H] (hydrogen) = CNc1cccc(F)c1C(O)C(C(N)=O)C(N)=O: hydrogenation of the C=O bond | -72.8
- CNc1cccc(F)c1C(=O)C(C(N)=O)C(N)=O + O[N+](=O)[O-] (nitric acid) = CNc1ccc([N+](=O)[O-])c(F)c1C(=O)C(C(N)=O)C(N)=O + O (water): nitration of the aromatic ring with nitric acid | -100.9
- CNc1cccc(F)c1C(=O)C(C(N)=O)C(N)=O + ClCl (chlorine) = CNc1ccc(Cl)c(F)c1C(=O)C(C(N)=O)C(N)=O + Cl (hydrogen chloride): chlorination of the aromatic ring | -106.5